Calculated proton affinities (isolated molecules, 298.15 K, from a machine-learned potential, ±2 kJ/mol)

N#CC1CCSCC1

{"ion_formed": "N#CC1CC[SH+]CC1", "atom": "S", "proton_affinity_kj_per_mol": 826.7}
{"ion_formed": "[NH+]#CC1CCSCC1", "atom": "N", "proton_affinity_kj_per_mol": 799.7}

CC(=O)OC(C[N+](=O)[O-])OC(F)(F)F

{"ion_formed": "CC(=[OH+])OC(C[N+](=O)[O-])OC(F)(F)F", "atom": "O", "proton_affinity_kj_per_mol": 786.7}

N#Cc1ccc(CC(O)CO)cc1

{"ion_formed": "[NH+]#Cc1ccc(CC(O)CO)cc1", "atom": "N", "proton_affinity_kj_per_mol": 833.2}
{"ion_formed": "N#Cc1ccc(CC([OH2+])CO)cc1", "atom": "O", "proton_affinity_kj_per_mol": 813.4}
{"ion_formed": "N#Cc1ccc(CC(O)C[OH2+])cc1", "atom": "O", "proton_affinity_kj_per_mol": 808.3}